Relaxed molecules, calculated positions (Å). Atoms in no particular order

atom x y z
H1 0.605 1.462 -0.256
H2 -0.170 -1.205 -1.502
H3 2.352 -2.790 2.346
C4 2.297 1.733 -2.202
C5 2.347 -1.727 2.578
H6 3.021 1.771 -3.002
H7 -2.245 2.583 1.729
C8 1.883 0.574 -1.696
H9 1.740 -1.578 3.469
H10 -2.568 1.609 -0.478
C11 -0.420 -0.204 -1.141
C12 -1.530 -0.298 -0.091
F13 -3.223 -0.616 -1.713
C14 -2.639 -1.181 -0.617
C15 0.858 0.457 -0.602
C16 1.393 -0.303 0.534
H17 1.922 2.675 -1.821
H18 2.275 -0.361 -2.082
H19 3.367 -1.425 2.806
C20 -2.048 1.055 0.295
C21 -1.874 1.595 1.500
H22 -1.133 -0.800 0.795
H23 -2.290 -2.173 -0.905
F24 -3.616 -1.335 0.312
C25 1.819 -0.955 1.456
H26 -0.773 0.373 -1.998
H27 -1.354 1.061 2.284

Bonds of each atom but hydrogen, with their lengths:
C4: H6 1.080, C8 1.331, H17 1.083
C5: H3 1.088, H9 1.088, H19 1.088, C25 1.461
C8: C4 1.331, C15 1.504, H18 1.085
C11: H2 1.093, C12 1.531, C15 1.536, H26 1.092
C12: C11 1.531, C14 1.512, C20 1.499, H22 1.093
F13: C14 1.364
C14: C12 1.512, F13 1.364, H23 1.090, F24 1.357
C15: H1 1.093, C8 1.504, C11 1.536, C16 1.468
C16: C15 1.468, C25 1.207
C20: H10 1.084, C12 1.499, C21 1.332
C21: H7 1.080, C20 1.332, H27 1.082
F24: C14 1.357
C25: C5 1.461, C16 1.207

Double bonds: C4=C8, C20=C21
Triple bond: C16#C25

SMILES: C=C[C@H](C#CC)C[C@@H](C=C)C(F)F

Atoms in the order of the SMILES: C4, C8, C15, C16, C25, C5, C11, C12, C20, C21, C14, F24, F13

---

atom x y z
F1 -1.447 0.790 -3.150
O2 -0.451 1.379 -1.248
H3 2.423 -0.300 1.535
H4 2.049 0.607 -0.684
C5 1.453 -0.383 1.065
C6 -0.537 1.584 -2.566
F7 -0.886 2.838 -2.775
H8 -2.152 -0.517 -0.457
C9 1.247 0.114 -0.151
C10 0.315 -0.559 3.219
F11 0.622 1.355 -3.199
H12 -1.801 -1.428 1.764
C13 -0.970 -1.032 1.196
N14 0.263 -0.143 4.296
H15 0.671 -2.146 1.957
H16 0.045 -0.561 -1.772
C17 -0.063 0.029 -0.859
C18 0.383 -1.094 1.849
C19 -1.162 -0.533 -0.021

Bonds of each atom but hydrogen, with their lengths:
F1: C6 1.341
O2: C6 1.337, C17 1.458
C5: H3 1.081, C9 1.330, C18 1.505
C6: F1 1.341, O2 1.337, F7 1.318, F11 1.340
F7: C6 1.318
C9: H4 1.082, C5 1.330, C17 1.492
C10: N14 1.156, C18 1.472
F11: C6 1.340
C13: H12 1.082, C18 1.504, C19 1.329
N14: C10 1.156
C17: O2 1.458, C9 1.492, H16 1.092, C19 1.492
C18: C5 1.505, C10 1.472, C13 1.504, H15 1.096
C19: H8 1.082, C13 1.329, C17 1.492

Double bonds: C5=C9, C13=C19
Triple bond: C10#N14

SMILES: N#C[C@@H]1C=C[C@H](OC(F)(F)F)C=C1

Atoms in the order of the SMILES: N14, C10, C18, C5, C9, C17, O2, C6, F1, F11, F7, C19, C13